Reaction enthalpies from bond strengths (computed, gas phase, 298.15 K, bond dissociation enthalpies in kcal/mol, machine-learned potential, ±0.6 kcal/mol)

C1=C(c2ccco2)C1C1CCC1 + S (hydrogen sulfide) → Sc1ccco1 (2-mercaptofuran) + C1=CC1C1CCC1
Broken: C-C in C1=C(c2ccco2)C1C1CCC1 125.1, S-H in S (hydrogen sulfide) 90.9
Formed: C-S in Sc1ccco1 (2-mercaptofuran) 94.8, C-H in C1=CC1C1CCC1 107.4
ΔH = 216.0 - 202.2 = 13.8 kcal/mol